**Enthalpies of isomers, calculated (gas phase, 298.15 K, machine-learned potential, ±1 kJ/mol)**

**C8H14O2**

isomer: enthalpy above the lowest of these (kJ/mol)
C1COC[C@@H]2CCO[C@@H]2C1: 0
C1COC[C@@H]2CCO[C@H]2C1: 6

**C5H7BrO2**

C/C=C/C(=O)OCBr: 0
C/C=C\C(=O)OCBr: 7

**C13H17N3O**

CO/C(Cc1ccc(C#N)cc1)=N\CN(C)C: 17
CO/C(Cc1ccc(C#N)cc1)=N/CN(C)C: 0

**C16H26N2O2**

O=C(CC(=O)N[C@@]12CCCC[C@@H]1CC2)NC1CCCC1: 0
O=C(CC(=O)N[C@@]12CCCC[C@H]1CC2)NC1CCCC1: 32